Calculated acidities of C=CCNC(=O)NCN (isolated molecules, 298.15 K, machine-learned potential, ±2 kJ/mol):

ion formed,atom,deprotonation enthalpy (kJ/mol)
C=CC[N-]C(=O)NCN,N,1484.5
C=CCNC(=O)[N-]CN,N,1488.1
C=CCNC(=O)NC[NH-],N,1555.4